Vibrations (calculated, isolated molecules, harmonic):

CC(=O)C/N=C\C#N, C5H6N2O:

Frequencies (harmonic, cm-1): 56, 67, 120, 166, 181, 303, 338, 429, 465, 512, 631, 681, 810, 886, 916, 946, 988, 1056, 1092, 1197, 1259, 1343, 1388, 1398, 1473, 1485, 1491, 1665, 1794, 2268, 3005, 3045, 3109, 3117, 3168, 3179
Zero-point energy: 275.3 kJ/mol
Entropy at 298.15 K (vibrations below 60 cm^-1 counted as 60): 382.7 J/(mol K)
Rotational constants (GHz): 3.507, 1.501, 1.292

CC(=O)C/N=C\CN, C5H10N2O:

Frequencies (harmonic, cm-1): 60, 109, 117, 131, 164, 277, 311, 332, 383, 462, 505, 577, 652, 790, 847, 888, 904, 957, 967, 1038, 1067, 1084, 1117, 1198, 1209, 1251, 1349, 1361, 1394, 1397, 1420, 1473, 1483, 1487, 1496, 1661, 1715, 1782, 3002, 3045, 3051, 3077, 3085, 3116, 3123, 3166, 3495, 3583
Zero-point energy: 401.7 kJ/mol
Entropy at 298.15 K (vibrations below 60 cm^-1 counted as 60): 392.6 J/(mol K)
Rotational constants (GHz): 3.433, 1.401, 1.121

CC(=O)C/N=C/Cc1ccccc1, C11H13NO:

Frequencies (harmonic, cm-1): 12, 19, 27, 76, 94, 149, 182, 234, 298, 303, 347, 410, 427, 457, 501, 540, 587, 592, 629, 711, 765, 785, 821, 859, 875, 898, 928, 986, 988, 1007, 1010, 1019, 1050, 1063, 1092, 1096, 1117, 1173, 1199, 1214, 1226, 1238, 1264, 1311, 1333, 1338, 1363, 1397, 1401, 1462, 1466, 1477, 1479, 1489, 1532, 1634, 1653, 1722, 1776, 3010, 3010, 3049, 3050, 3064, 3114, 3121, 3168, 3170, 3172, 3187, 3197, 3208
Zero-point energy: 565.9 kJ/mol
Entropy at 298.15 K (vibrations below 60 cm^-1 counted as 60): 472.9 J/(mol K)
Rotational constants (GHz): 1.573, 0.351, 0.320